Tautomeric equilibria (computed, isolated molecules, 298.15 K, from a machine-learned potential, ±1.7 kJ/mol)

tautomer A          tautomer B          ΔH (A to B) (kJ/mol)  ΔG (A to B) (kJ/mol)
COC=COCC(N)=O       COC=COCC(=N)O       54.9                  58.4
COC=COCC(N)=O       COC=COC=C(N)O       106.3                 108.4
CS(=O)COC=CCC(=O)O  CS(=O)COC=CC=C(O)O  87.4                  86.0
CSC=COCC=O          CSC=COC=CO          24.0                  24.6
C[Si](C)(C)COC=CN   C[Si](C)(C)COCC=N   -0.1                  1.7